## Conformers, calculated (isolated molecules, atoms numbered as in the SMILES, hydrogens last, ±0.1 kcal/mol)

### CN(C)C1(N(C)[C@@]2(CO)CC[C@H]2/C=N\c2ncc[nH]2)CC1

{"conformer": "1", "shape": "C1-N2-C4-N5 103°; N2-C4-N5-C6 -73°; C4-N5-C7-C8 -90°; N5-C7-C8-O9 66°; C7-C8-O9-H33 -37°; hydrogen bond O9-H···N2 1.81 Å", "energy_above_the_lowest_kcal_per_mol": 0.00}
{"conformer": "2", "shape": "C1-N2-C4-N5 101°; N2-C4-N5-C6 -74°; C4-N5-C7-C8 -90°; N5-C7-C8-O9 67°; C7-C8-O9-H33 -36°; hydrogen bond O9-H···N2 1.81 Å", "energy_above_the_lowest_kcal_per_mol": 0.00}
{"conformer": "3", "shape": "C1-N2-C4-N5 -69°; N2-C4-N5-C6 114°; C4-N5-C7-C8 -116°; N5-C7-C8-O9 61°; C7-C8-O9-H33 -178°", "energy_above_the_lowest_kcal_per_mol": 3.75}
{"conformer": "4", "shape": "C1-N2-C4-N5 -71°; N2-C4-N5-C6 116°; C4-N5-C7-C8 -118°; N5-C7-C8-O9 60°; C7-C8-O9-H33 73°", "energy_above_the_lowest_kcal_per_mol": 4.33}
{"conformer": "5", "shape": "C1-N2-C4-N5 155°; N2-C4-N5-C6 -78°; C4-N5-C7-C8 79°; N5-C7-C8-O9 -67°; C7-C8-O9-H33 -69°; hydrogen bond O9-H···N16 1.88 Å", "energy_above_the_lowest_kcal_per_mol": 4.71}

### CN(C)C1(N)CC1

{"conformer": "1", "shape": "C1-N2-C4-N5 63°; N2-C4-N5-H14 61°", "energy_above_the_lowest_kcal_per_mol": 0.00}
{"conformer": "2", "shape": "C1-N2-C4-N5 -78°; N2-C4-N5-H14 68°", "energy_above_the_lowest_kcal_per_mol": 3.46}

### CN(C)[C@@]1(N)CC[C@@H]([C@@H](O)c2ccnc(P(C)C)n2)C1

{"conformer": "1", "shape": "C1-N2-C4-N5 -59°; N2-C4-N5-H27 -59°; C7-C8-C9-O10 174°; C8-C9-O10-H35 94°; C8-C9-C11-C12 87°; hydrogen bond O10-H···N19 2.08 Å", "energy_above_the_lowest_kcal_per_mol": 0.00}
{"conformer": "2", "shape": "C1-N2-C4-N5 -62°; N2-C4-N5-H27 84°; C7-C8-C9-O10 52°; C8-C9-O10-H35 110°; C8-C9-C11-C12 70°; hydrogen bond O10-H···N19 1.98 Å", "energy_above_the_lowest_kcal_per_mol": 0.34}
{"conformer": "3", "shape": "C1-N2-C4-N5 60°; N2-C4-N5-H27 -85°; C7-C8-C9-O10 -67°; C8-C9-O10-H35 100°; C8-C9-C11-C12 85°; hydrogen bond O10-H···N19 2.04 Å", "energy_above_the_lowest_kcal_per_mol": 2.06}
{"conformer": "4", "shape": "C1-N2-C4-N5 63°; N2-C4-N5-H27 -153°; C7-C8-C9-O10 171°; C8-C9-O10-H35 85°; C8-C9-C11-C12 99°; hydrogen bond O10-H···N19 2.17 Å", "energy_above_the_lowest_kcal_per_mol": 2.13}
{"conformer": "5", "shape": "C1-N2-C4-N5 -60°; N2-C4-N5-H27 -154°; C7-C8-C9-O10 175°; C8-C9-O10-H35 84°; C8-C9-C11-C12 100°; hydrogen bond O10-H···N19 2.19 Å", "energy_above_the_lowest_kcal_per_mol": 2.14}

### CN(C)[C@@]1(N)CC[C@@H]([C@H](O)c2ccnc(P(C)C)n2)C1

{"conformer": "1", "shape": "C1-N2-C4-N5 63°; N2-C4-N5-H27 -59°; C7-C8-C9-O10 60°; C8-C9-O10-H35 -118°; C8-C9-C11-C12 -65°; hydrogen bond O10-H···N19 1.96 Å", "energy_above_the_lowest_kcal_per_mol": 0.00}
{"conformer": "2", "shape": "C1-N2-C4-N5 63°; N2-C4-N5-H27 -58°; C7-C8-C9-O10 62°; C8-C9-O10-H35 -119°; C8-C9-C11-C12 -61°; hydrogen bond O10-H···N19 1.95 Å", "energy_above_the_lowest_kcal_per_mol": 0.12}
{"conformer": "3", "shape": "C1-N2-C4-N5 62°; N2-C4-N5-H27 61°; C7-C8-C9-O10 -57°; C8-C9-O10-H35 -86°; C8-C9-C11-C12 -93°; hydrogen bond O10-H···N19 2.14 Å", "energy_above_the_lowest_kcal_per_mol": 1.09}
{"conformer": "4", "shape": "C1-N2-C4-N5 -70°; N2-C4-N5-H27 -46°; C7-C8-C9-O10 62°; C8-C9-O10-H35 -117°; C8-C9-C11-C12 -64°; hydrogen bond O10-H···N19 1.96 Å", "energy_above_the_lowest_kcal_per_mol": 1.66}
{"conformer": "5", "shape": "C1-N2-C4-N5 63°; N2-C4-N5-H27 82°; C7-C8-C9-O10 59°; C8-C9-O10-H35 -114°; C8-C9-C11-C12 -67°; hydrogen bond O10-H···N19 1.97 Å", "energy_above_the_lowest_kcal_per_mol": 2.01}